Bonds broken and formed, computed (isolated molecules, 298.15 K, bond dissociation enthalpies in kJ/mol, machine-learned potential, ±2 kJ/mol):

COC(=O)CS(=O)(=O)NCS + Cl -> SCCl + COC(=O)CS(N)(=O)=O; broken C-N in COC(=O)CS(=O)(=O)NCS 358.7, Cl-H in Cl 431.1; formed C-Cl in SCCl 318.0, N-H in COC(=O)CS(N)(=O)=O 454.1; ΔH 789.8 - 772.1 = 17.7 kJ/mol

COC(=O)CS(=O)(=O)NCS(C)(=O)=O + CCl -> CS(=O)(=O)CNS(C)(=O)=O + COC(=O)CCl; broken S-C in COC(=O)CS(=O)(=O)NCS(C)(=O)=O 297.5, C-Cl in CCl 349.7; formed S-C in CS(=O)(=O)CNS(C)(=O)=O 321.6, C-Cl in COC(=O)CCl 318.9; ΔH 647.2 - 640.5 = 6.7 kJ/mol